## Calculated tautomers (isolated molecules, 298.15 K, machine-learned potential, ±0.016 eV)

tautomer A	tautomer B	ΔH (A to B) (eV)	ΔG (A to B) (eV)	B at equilibrium (%)
C#CC=CC(O)=CO	C#CC=CC(O)C=O	0.057	0.038	19
C#CC=CC(=O)CO	C#CC=CC(O)C=O	0.216	0.227	<1
C#CCC(O)CC=N	C#CCC(O)C=CN	0.101	0.083	4